Calculated reaction enthalpies from bond strengths (isolated molecules, 298.15 K, bond dissociation enthalpies in kJ/mol, from a machine-learned potential, ±2 kJ/mol)

CCc1nccc(Cl)n1 + CCl → C + CC(Cl)c1nccc(Cl)n1; broken H-C in CCc1nccc(Cl)n1 368.5, C-Cl in CCl 349.7; formed H-C in C 438.0, C-Cl in CC(Cl)c1nccc(Cl)n1 297.7; ΔH 718.2 - 735.7 = -17.5 kJ/mol